Bond dissociation enthalpies (computed, gas phase, 298.15 K, machine-learned potential, ±2 kJ/mol):

**CN(C)c1cc(C(N)=O)ccc1C(C)(C)C**

bond	radicals formed	bond dissociation enthalpy (kJ/mol)
C-N	[CH3] + C[N]c1cc(C(N)=O)ccc1C(C)(C)C	281.1
C-N	C[N]C + CC(C)(C)c1[c]cc(C(N)=O)cc1	371.1
C-C	CN(C)c1c[c]ccc1C(C)(C)C + N[C]=O	422.8
C-N	CN(C)c1cc([C]=O)ccc1C(C)(C)C + [NH2]	409.9
C-C	CN(C)c1[c]ccc(C(N)=O)c1 + C[C](C)C	384.4
C-C	C[C](C)c1ccc(C(N)=O)cc1N(C)C + [CH3]	310.6
C-H	[CH2]N(C)c1cc(C(N)=O)ccc1C(C)(C)C + [H]	387.4
C-H	CN(C)c1[c]c(C(N)=O)ccc1C(C)(C)C + [H]	462.0
N-H	CN(C)c1cc(C([NH])=O)ccc1C(C)(C)C + [H]	462.0
C-H	CN(C)c1cc(C(N)=O)[c]cc1C(C)(C)C + [H]	463.3
C-H	CN(C)c1cc(C(N)=O)c[c]c1C(C)(C)C + [H]	461.7
C-H	[CH2]C(C)(C)c1ccc(C(N)=O)cc1N(C)C + [H]	424.1

**CN(C)c1cc(O)ccc1S(C)(=O)=O**

bond	radicals formed	bond dissociation enthalpy (kJ/mol)
C-N	[CH3] + C[N]c1cc(O)ccc1S(C)(=O)=O	296.3
C-N	C[N]C + CS(=O)(=O)c1[c]cc(O)cc1	396.5
C-O	CN(C)c1c[c]ccc1S(C)(=O)=O + [OH]	469.7
C-S	CN(C)c1[c]ccc(O)c1 + C[S](=O)=O	341.1
C-S	CN(C)c1cc(O)ccc1[S](=O)=O + [CH3]	304.5
C-H	[CH2]N(C)c1cc(O)ccc1S(C)(=O)=O + [H]	385.6
C-H	CN(C)c1[c]c(O)ccc1S(C)(=O)=O + [H]	475.1
O-H	CN(C)c1cc([O])ccc1S(C)(=O)=O + [H]	378.4
C-H	CN(C)c1cc(O)[c]cc1S(C)(=O)=O + [H]	477.9
C-H	CN(C)c1cc(O)c[c]c1S(C)(=O)=O + [H]	480.3
C-H	[CH2]S(=O)(=O)c1ccc(O)cc1N(C)C + [H]	436.4

**CN(C)c1ccc(C#N)c(O)c1**

bond	radicals formed	bond dissociation enthalpy (kJ/mol)
C-N	[CH3] + C[N]c1ccc(C#N)c(O)c1	303.7
C-N	C[N]C + N#Cc1cc[c]cc1O	407.7
C-C	CN(C)c1cc[c]c(O)c1 + [C]#N	582.9
C-O	CN(C)c1c[c]c(C#N)cc1 + [OH]	480.9
C-H	[CH2]N(C)c1ccc(C#N)c(O)c1 + [H]	379.6
C-H	CN(C)c1[c]cc(C#N)c(O)c1 + [H]	471.9
C-H	CN(C)c1c[c]c(C#N)c(O)c1 + [H]	476.8
O-H	CN(C)c1ccc(C#N)c([O])c1 + [H]	382.9
C-H	CN(C)c1[c]c(O)c(C#N)cc1 + [H]	478.5